**Acidities (computed, isolated molecules, 298.15 K, ±2 kJ/mol)**

**CS(=O)(=O)C1NC2CCN(CCO)C21**

ion formed,atom,deprotonation enthalpy (kJ/mol)
CS(=O)(=O)C1NC2CCN(CC[O-])C21,O,1490
[CH2-]S(=O)(=O)C1NC2CCN(CCO)C21,C,1497
CS(=O)(=O)[C-]1NC2CCN(CCO)C12,C,1531
CS(=O)(=O)C1[N-]C2CCN(CCO)C21,N,1531

**CS(=O)(=O)C1NCCS1**

ion formed,atom,deprotonation enthalpy (kJ/mol)
CS(=O)(=O)C1[N-]CCS1,N,1487
[CH2-]S(=O)(=O)C1NCCS1,C,1508
CS(=O)(=O)[C-]1NCCS1,C,1517

**CS(=O)(=O)C1OCOC2CCCCC21**

ion formed,atom,deprotonation enthalpy (kJ/mol)
[CH2-]S(=O)(=O)C1OCOC2CCCCC21,C,1514
CS(=O)(=O)[C-]1OCOC2CCCCC12,C,1535

**CS(=O)(=O)CC(O)(CO)Cc1nnco1**

ion formed,atom,deprotonation enthalpy (kJ/mol)
CS(=O)(=O)CC([O-])(CO)Cc1nnco1,O,1439
[CH2-]S(=O)(=O)CC(O)(CO)Cc1nnco1,C,1463
CS(=O)(=O)[CH-]C(O)(CO)Cc1nnco1,C,1480

**CS(=O)(=O)CCC(=O)c1ccccc1**

ion formed,atom,deprotonation enthalpy (kJ/mol)
CS(=O)(=O)C[CH-]C(=O)c1ccccc1,C,1426
CS(=O)(=O)[CH-]CC(=O)c1ccccc1,C,1500
[CH2-]S(=O)(=O)CCC(=O)c1ccccc1,C,1519

**CS(=O)(=O)CCc1ccn[nH]1**

ion formed,atom,deprotonation enthalpy (kJ/mol)
CS(=O)(=O)CCc1ccn[n-]1,N,1427
[CH2-]S(=O)(=O)CCc1ccn[nH]1,C,1489
CS(=O)(=O)[CH-]Cc1ccn[nH]1,C,1495

**CS(=O)(=O)CCc1nc(Br)no1**

ion formed,atom,deprotonation enthalpy (kJ/mol)
CS(=O)(=O)[CH-]Cc1nc(Br)no1,C,1490
[CH2-]S(=O)(=O)CCc1nc(Br)no1,C,1491

**CS(=O)(=O)CN(B(O)O)c1cccc(CCCc2nc[nH]n2)c1**

ion formed,atom,deprotonation enthalpy (kJ/mol)
CS(=O)(=O)CN(B(O)O)c1cccc(CCCc2nc[n-]n2)c1,N,1395
CS(=O)(=O)CN(B([O-])O)c1cccc(CCCc2nc[nH]n2)c1,O,1419
[CH2-]S(=O)(=O)CN(B(O)O)c1cccc(CCCc2nc[nH]n2)c1,C,1462
CS(=O)(=O)[CH-]N(B(O)O)c1cccc(CCCc2nc[nH]n2)c1,C,1462

**CS(=O)(=O)CN(c1ccc(C=O)cc1)c1nccs1**

ion formed,atom,deprotonation enthalpy (kJ/mol)
CS(=O)(=O)[CH-]N(c1ccc(C=O)cc1)c1nccs1,C,1443
[CH2-]S(=O)(=O)CN(c1ccc(C=O)cc1)c1nccs1,C,1488

**CS(=O)(=O)CNc1cncc(S(C)(=O)=O)c1**

ion formed,atom,deprotonation enthalpy (kJ/mol)
CS(=O)(=O)C[N-]c1cncc(S(C)(=O)=O)c1,N,1388
CS(=O)(=O)[CH-]Nc1cncc(S(C)(=O)=O)c1,C,1455
[CH2-]S(=O)(=O)CNc1cncc(S(C)(=O)=O)c1,C,1458
[CH2-]S(=O)(=O)c1cncc(NCS(C)(=O)=O)c1,C,1490

**CS(=O)(=O)COB(O)CC(=O)Nc1c[nH]c(N)c1**

ion formed,atom,deprotonation enthalpy (kJ/mol)
CS(=O)(=O)COB([O-])CC(=O)Nc1c[nH]c(N)c1,O,1409
CS(=O)(=O)COB(O)[CH-]C(=O)Nc1c[nH]c(N)c1,C,1434
[CH2-]S(=O)(=O)COB(O)CC(=O)Nc1c[nH]c(N)c1,C,1478
CS(=O)(=O)COB(O)CC(=O)Nc1c[nH]c([NH-])c1,N,1491
CS(=O)(=O)[CH-]OB(O)CC(=O)Nc1c[nH]c(N)c1,C,1518

**CS(=O)(=O)COC(=O)c1c[nH]nc1S(=O)(=O)Nc1ccccc1**

ion formed,atom,deprotonation enthalpy (kJ/mol)
CS(=O)(=O)COC(=O)c1c[n-]nc1S(=O)(=O)Nc1ccccc1,N,1334
CS(=O)(=O)COC(=O)c1c[nH]nc1S(=O)(=O)[N-]c1ccccc1,N,1376
[CH2-]S(=O)(=O)COC(=O)c1c[nH]nc1S(=O)(=O)Nc1ccccc1,C,1463
CS(=O)(=O)[CH-]OC(=O)c1c[nH]nc1S(=O)(=O)Nc1ccccc1,C,1467